**Proton affinities (computed, isolated molecules, 298.15 K, ±2 kJ/mol)**

CC1CSC(C=O)SC1CO:

ion formed	atom	proton affinity (kJ/mol)
CC1C[SH+]C(C=O)SC1CO	S	842
CC1CSC(C=O)[SH+]C1CO	S	830

COC(Cl)CCC(=O)O:

ion formed	atom	proton affinity (kJ/mol)
COC(Cl)CCC(O)=[OH+]	O	867